## Calculated conformers of C=C(C)[C@](O)(C#N)CO (gas phase, atoms numbered as in the SMILES, hydrogens last, from a machine-learned potential, ±0.1 kcal/mol)

conformer: shape | energy above the lowest (kcal/mol)
- 1: C1-C2-C4-O5 142°; C2-C4-O5-H15 159°; C2-C4-C8-O9 -171°; C4-C8-O9-H18 -76°; hydrogen bond O5-H···O9 2.18 Å | 0.00
- 2: C1-C2-C4-O5 -131°; C2-C4-O5-H15 165°; C2-C4-C8-O9 -173°; C4-C8-O9-H18 -77°; hydrogen bond O5-H···O9 2.17 Å | 0.94
- 3: C1-C2-C4-O5 110°; C2-C4-O5-H15 -53°; C2-C4-C8-O9 57°; C4-C8-O9-H18 70° | 1.76
- 4: C1-C2-C4-O5 145°; C2-C4-O5-H15 164°; C2-C4-C8-O9 -170°; C4-C8-O9-H18 -179°; hydrogen bond O5-H···O9 2.13 Å | 2.01
- 5: C1-C2-C4-O5 6°; C2-C4-O5-H15 -166°; C2-C4-C8-O9 -57°; C4-C8-O9-H18 -48° | 2.42